Geometry (computed, gas phase, Å, at the energy minimum)

23
C6H14NOP
H 1.333 1.326 -2.221
H -2.326 0.824 -0.824
P -1.178 0.145 1.257
H 2.730 0.246 -2.035
H 3.013 -0.904 0.185
H 2.651 1.769 -1.130
H -3.384 0.017 2.231
H -0.875 1.804 -0.484
C 2.315 -0.161 0.597
N 1.364 0.301 -0.401
H -2.546 -1.536 2.324
C -1.743 1.316 -0.046
H 1.785 -0.611 1.435
H -3.286 -1.036 0.798
C -2.756 -0.684 1.682
H -2.365 2.076 0.426
C -0.489 -1.203 0.180
C 0.539 -0.795 -0.863
O -0.816 -2.363 0.317
C 2.057 0.938 -1.507
H 2.887 0.685 0.973
H 1.112 -1.689 -1.150
H -0.024 -0.465 -1.741

Structure: CN(C)CC(=O)P(C)C

22
C6H12O4
H -2.062 -1.388 0.142
O -0.310 -0.983 1.184
H -1.561 -2.546 1.397
C 1.159 0.817 1.148
H 1.819 1.749 -0.405
C 1.009 -0.722 -0.802
H -0.190 -0.058 -2.510
H 1.578 -1.574 -0.442
O 1.577 1.991 0.495
C 0.675 -0.634 -2.219
C -1.214 -1.904 0.593
H -1.879 1.066 1.395
C -1.498 1.598 0.522
H 2.003 0.184 1.437
H -0.865 2.426 0.835
H 0.640 1.110 2.059
H -2.330 1.977 -0.061
O 1.750 0.143 -1.670
C 0.214 -0.030 0.290
O -0.784 0.717 -0.337
H 0.995 -1.425 -2.883
H -0.725 -2.515 -0.167

Structure: COC(CO)(OC)[C@H]1CO1

27
C11H16
C -1.904 0.007 0.480
C 1.702 -0.095 -0.673
H -1.452 2.028 1.133
C -1.731 1.059 1.525
C 2.970 -0.889 -2.751
C 0.652 -0.222 0.148
H -3.024 2.040 3.058
C -2.661 1.085 2.708
H -3.361 0.268 2.792
H -0.873 -0.801 -1.292
C 1.722 -0.310 -2.130
H 2.280 0.850 -3.948
H -0.954 -0.260 3.147
C -1.552 -1.431 0.710
C -0.717 -0.602 -0.242
H 0.790 -0.600 -2.593
H -2.768 0.169 -0.153
H 2.653 0.195 -0.237
H 0.808 -0.026 1.202
C 2.631 0.553 -2.972
H -2.196 -2.188 0.290
C -1.206 0.760 2.901
H -1.085 -1.700 1.645
H -0.577 1.504 3.364
H 2.851 -1.573 -3.576
H 3.217 1.296 -2.452
H 3.786 -1.118 -2.082

Structure: C(=C/[C@H]1C[C@H]1C1CC1)/C1CC1